Calculated bonds broken and formed (isolated molecules, 298.15 K, bond dissociation enthalpies in kJ/mol, ±2 kJ/mol)

C#CCC(=O)F + [H][H] -> O=CF + C#CC
Broken: C-C in C#CCC(=O)F 343.6, H-H in [H][H] 435.4
Formed: C-H in O=CF 423.3, C-H in C#CC 382.9
ΔH = 779.0 - 806.2 = -27.2 kJ/mol

NCCC(N)C(N)=O + O -> NC(=O)O + NCCCN
Broken: C-C in NCCC(N)C(N)=O 350.3, O-H in O 496.4
Formed: C-O in NC(=O)O 457.1, C-H in NCCCN 386.1
ΔH = 846.7 - 843.2 = 3.5 kJ/mol

O=CCC(=O)C[N+](=O)[O-] + OO -> O=CCO + O=C(O)C[N+](=O)[O-]
Broken: C-C in O=CCC(=O)C[N+](=O)[O-] 322.3, O-O in OO 209.5
Formed: C-O in O=CCO 369.5, C-O in O=C(O)C[N+](=O)[O-] 455.6
ΔH = 531.8 - 825.1 = -293.3 kJ/mol